A distorted molecule, calculated positions (Å), relaxed positions (Å), forces (eV/Å, ±0.009) and work on the way back, half of force times distance (eV). Atoms in the order of the SMILES, hydrogens last

NC[C@H]1C=C1C(=O)O

15
positions, relaxed positions, forces, work
N 0.34 1.54 0.83 0.35 1.51 0.81 0.91 -0.36 -2.62 0.04
C -0.65 1.21 -0.29 -0.64 1.22 -0.25 1.12 -1.00 2.12 0.04
C -1.08 -0.27 -0.14 -1.07 -0.22 -0.13 0.31 4.84 0.94 0.13
C -0.97 -1.19 -1.19 -0.92 -1.19 -1.26 -3.02 -1.74 -6.95 0.17
C -0.07 -1.24 -0.35 -0.02 -1.28 -0.34 6.34 -3.11 3.21 0.24
C 1.28 -1.80 0.14 1.29 -1.74 0.16 -0.56 4.52 0.93 0.14
O 1.74 -2.85 -0.03 1.70 -2.86 -0.01 0.39 -3.40 -0.92 0.00
O 2.03 -0.86 0.82 1.97 -0.81 0.82 -2.42 1.43 -0.59 0.11
H 0.81 2.45 0.68 0.75 2.43 0.68 -0.93 -1.03 0.51 0.04
H -0.20 1.49 1.65 -0.11 1.52 1.71 -0.47 0.53 1.75 0.04
H -0.11 1.35 -1.18 -0.14 1.37 -1.21 0.32 0.19 -1.28 0.02
H -1.44 1.90 -0.17 -1.50 1.90 -0.22 -1.30 0.71 -0.45 0.05
H -1.76 -0.45 0.59 -1.83 -0.41 0.63 -2.02 -0.15 2.10 0.11
H -1.32 -1.43 -2.22 -1.29 -1.49 -2.23 0.23 0.06 1.17 0.00
H 1.48 0.03 0.85 1.46 0.04 0.84 1.10 -1.48 0.08 -0.02

Sum of the work: 1.09 eV. Energy above the relaxed shape: 1.08 eV